**Vibrations, calculated (isolated molecules, harmonic)**

CC(C)CO[C@@H](CCO)Cc1cccc(Oc2nnon2)n1, C14H20N4O4

Harmonic vibrations (cm^-1): 8, 23, 33, 40, 42, 45, 56, 64, 104, 116, 144, 182, 198, 210, 222, 235, 256, 269, 297, 320, 350, 362, 382, 403, 424, 443, 466, 475, 514, 572, 584, 602, 613, 642, 662, 678, 705, 742, 792, 802, 828, 838, 857, 873, 902, 924, 932, 935, 944, 972, 977, 991, 997, 1006, 1011, 1017, 1047, 1085, 1092, 1105, 1116, 1125, 1151, 1167, 1170, 1193, 1208, 1212, 1238, 1264, 1267, 1282, 1289, 1293, 1317, 1334, 1337, 1376, 1383, 1389, 1399, 1407, 1417, 1421, 1446, 1458, 1465, 1475, 1476, 1491, 1495, 1496, 1501, 1511, 1517, 1524, 1529, 1601, 1636, 1658, 2984, 2999, 3026, 3027, 3028, 3032, 3037, 3041, 3044, 3083, 3091, 3098, 3100, 3105, 3116, 3118, 3196, 3211, 3231, 3747
Zero-point energy: 902 kJ/mol
Entropy at 298.15 K (vibrations below 60 cm^-1 counted as 60): 643.6 J/(mol K)
Rotational constants (GHz): 0.326, 0.228, 0.184

O=C/C(O)=C\C(=O)Cc1ccc(F)cc1, C11H9FO3

Harmonic vibrations (cm^-1): 16, 24, 30, 69, 139, 151, 180, 194, 285, 291, 341, 382, 392, 422, 424, 463, 521, 525, 591, 645, 657, 674, 715, 745, 799, 832, 848, 860, 868, 884, 949, 956, 967, 980, 1028, 1035, 1099, 1122, 1178, 1210, 1224, 1268, 1276, 1302, 1320, 1334, 1348, 1364, 1448, 1453, 1477, 1552, 1643, 1659, 1684, 1718, 1739, 3056, 3121, 3122, 3180, 3181, 3182, 3217, 3217, 3639
Zero-point energy: 468 kJ/mol
Entropy at 298.15 K (vibrations below 60 cm^-1 counted as 60): 486.6 J/(mol K)
Rotational constants (GHz): 1.180, 0.266, 0.249

C=C/C=C(/C(=O)CC=C)C(C)C, C11H16O

Harmonic vibrations (cm^-1): 27, 50, 63, 102, 118, 151, 158, 184, 214, 229, 237, 254, 301, 358, 411, 437, 456, 481, 541, 561, 652, 681, 718, 791, 888, 918, 932, 932, 938, 944, 957, 961, 978, 1007, 1016, 1019, 1087, 1136, 1144, 1170, 1208, 1228, 1295, 1322, 1323, 1345, 1354, 1382, 1395, 1402, 1416, 1458, 1460, 1486, 1492, 1507, 1509, 1527, 1626, 1677, 1691, 1714, 3035, 3039, 3048, 3066, 3092, 3104, 3107, 3138, 3145, 3146, 3148, 3157, 3167, 3192, 3239, 3246
Zero-point energy: 635 kJ/mol
Entropy at 298.15 K (vibrations below 60 cm^-1 counted as 60): 489.9 J/(mol K)
Rotational constants (GHz): 0.902, 0.823, 0.525

CC(=O)OCC(=O)Cc1ccc(F)cc1, C11H11FO3

Harmonic vibrations (cm^-1): 17, 30, 44, 67, 83, 92, 121, 154, 270, 280, 307, 329, 368, 413, 422, 429, 458, 508, 565, 596, 605, 645, 700, 733, 767, 812, 830, 848, 848, 869, 928, 957, 978, 1007, 1034, 1037, 1072, 1105, 1117, 1151, 1181, 1221, 1238, 1268, 1275, 1298, 1310, 1326, 1346, 1401, 1413, 1450, 1465, 1471, 1481, 1488, 1554, 1643, 1660, 1787, 1808, 3044, 3068, 3070, 3106, 3125, 3145, 3180, 3184, 3189, 3216, 3219
Zero-point energy: 528 kJ/mol
Entropy at 298.15 K (vibrations below 60 cm^-1 counted as 60): 505.5 J/(mol K)
Rotational constants (GHz): 1.141, 0.321, 0.279

N#C[C@@H](COc1ccccc1)C(=O)O, C10H9NO3

Harmonic vibrations (cm^-1): 32, 36, 45, 76, 111, 144, 214, 232, 247, 257, 399, 419, 440, 478, 514, 552, 573, 621, 625, 646, 702, 734, 765, 822, 832, 883, 903, 967, 980, 999, 1015, 1046, 1080, 1103, 1116, 1129, 1172, 1186, 1197, 1253, 1272, 1281, 1331, 1348, 1361, 1397, 1426, 1493, 1522, 1536, 1640, 1654, 1826, 2302, 3040, 3069, 3097, 3187, 3194, 3207, 3213, 3218, 3770
Zero-point energy: 460 kJ/mol
Entropy at 298.15 K (vibrations below 60 cm^-1 counted as 60): 473.7 J/(mol K)
Rotational constants (GHz): 1.685, 0.315, 0.278

COC(=O)Cn1cnc([C@@H](O[C@@H]2CCS[C@@H]2C#N)C(C)C)n1, C14H20N4O3S

Harmonic vibrations (cm^-1): 12, 23, 32, 42, 50, 60, 70, 87, 101, 114, 129, 146, 161, 171, 185, 200, 218, 233, 239, 263, 302, 328, 338, 364, 374, 388, 401, 425, 437, 485, 497, 507, 583, 598, 652, 684, 700, 703, 745, 767, 800, 834, 849, 861, 879, 914, 920, 937, 953, 974, 980, 983, 985, 1025, 1036, 1042, 1048, 1057, 1068, 1107, 1149, 1167, 1177, 1187, 1198, 1202, 1207, 1217, 1219, 1230, 1256, 1272, 1301, 1310, 1328, 1335, 1350, 1354, 1362, 1384, 1400, 1403, 1410, 1421, 1430, 1460, 1476, 1479, 1482, 1492, 1494, 1498, 1500, 1508, 1509, 1511, 1522, 1564, 1819, 2290, 3005, 3026, 3030, 3051, 3061, 3069, 3070, 3081, 3082, 3091, 3098, 3106, 3109, 3130, 3133, 3143, 3154, 3154, 3187, 3265
Zero-point energy: 897 kJ/mol
Entropy at 298.15 K (vibrations below 60 cm^-1 counted as 60): 666.9 J/(mol K)
Rotational constants (GHz): 0.476, 0.146, 0.125